Computed conformers (gas phase, atoms numbered as in the SMILES, hydrogens last, machine-learned potential, ±0.1 kcal/mol)

C#CCC/N=C(\CC)OC:

conformer: shape, relative energy (kcal/mol)
1: C2-C3-C4-N5 -68°; C3-C4-N5-C6 110°; N5-C6-C7-C8 86°; N5-C6-O9-C10 0°, 0.00
2: C2-C3-C4-N5 67°; C3-C4-N5-C6 -130°; N5-C6-C7-C8 91°; N5-C6-O9-C10 -3°, 0.17
3: C2-C3-C4-N5 -180°; C3-C4-N5-C6 -175°; N5-C6-C7-C8 94°; N5-C6-O9-C10 -1°, 0.41
4: C2-C3-C4-N5 -177°; C3-C4-N5-C6 -99°; N5-C6-C7-C8 -92°; N5-C6-O9-C10 2°, 0.51
5: C2-C3-C4-N5 177°; C3-C4-N5-C6 100°; N5-C6-C7-C8 -166°; N5-C6-O9-C10 -1°, 1.47

CC(=O)[C@@H]1C[C@@H](Sc2ncccc2CO)S[C@@H](C(C)=O)C1:

1: C1-C2-C4-C5 -52°; C5-C6-S7-C8 -83°; C6-S7-C8-N9 1°; C12-C13-C14-O15 1°; C13-C14-O15-H34 -180°; C2 on C4 axial; S7 on C6 equatorial; C18 on C17 equatorial, 0.00
2: C1-C2-C4-C5 -77°; C5-C6-S7-C8 -76°; C6-S7-C8-N9 -1°; C12-C13-C14-O15 0°; C13-C14-O15-H34 -178°, 3.49
3: C1-C2-C4-C5 -44°; C5-C6-S7-C8 -158°; C6-S7-C8-N9 26°; C12-C13-C14-O15 117°; C13-C14-O15-H34 -56°; C2 on C4 axial; S7 on C6 equatorial; C18 on C17 equatorial, 3.52
4: C1-C2-C4-C5 179°; C5-C6-S7-C8 72°; C6-S7-C8-N9 -66°; C12-C13-C14-O15 1°; C13-C14-O15-H34 179°; C2 on C4 axial; S7 on C6 equatorial; C18 on C17 equatorial, 4.74
5: C1-C2-C4-C5 -165°; C5-C6-S7-C8 71°; C6-S7-C8-N9 -51°; C12-C13-C14-O15 -4°; C13-C14-O15-H34 -79°, 5.64

CC(=O)[C@@H]1C[C@@H](Sc2ncccc2CO)S[C@H](C(C)=O)C1:

1: C1-C2-C4-C5 85°; C5-C6-S7-C8 -162°; C6-S7-C8-N9 11°; C12-C13-C14-O15 -13°; C13-C14-O15-H34 -72°; C2 on C4 equatorial; S7 on C6 axial; C18 on C17 equatorial, 0.00
2: C1-C2-C4-C5 -82°; C5-C6-S7-C8 -73°; C6-S7-C8-N9 -5°; C12-C13-C14-O15 -7°; C13-C14-O15-H34 -78°; C2 on C4 equatorial; S7 on C6 axial; C18 on C17 equatorial, 0.31
3: C1-C2-C4-C5 -178°; C5-C6-S7-C8 -50°; C6-S7-C8-N9 76°; C12-C13-C14-O15 -119°; C13-C14-O15-H34 -76°; C2 on C4 equatorial; S7 on C6 axial; C18 on C17 equatorial, 1.31
4: C1-C2-C4-C5 41°; C5-C6-S7-C8 -75°; C6-S7-C8-N9 -6°; C12-C13-C14-O15 -1°; C13-C14-O15-H34 180°; C2 on C4 equatorial; S7 on C6 axial; C18 on C17 equatorial, 1.68
5: C1-C2-C4-C5 83°; C5-C6-S7-C8 -160°; C6-S7-C8-N9 12°; C12-C13-C14-O15 0°; C13-C14-O15-H34 -180°, 3.41

CC(=O)[C@@H]1C[C@H](Sc2ncccc2CO)S[C@@H](C(C)=O)C1:

1: C1-C2-C4-C5 -80°; C5-C6-S7-C8 -72°; C6-S7-C8-N9 30°; C12-C13-C14-O15 116°; C13-C14-O15-H34 -56°; C2 on C4 equatorial; S7 on C6 equatorial; C18 on C17 axial, 0.00
2: C1-C2-C4-C5 174°; C5-C6-S7-C8 174°; C6-S7-C8-N9 -14°; C12-C13-C14-O15 107°; C13-C14-O15-H34 64°, 0.45
3: C1-C2-C4-C5 -64°; C5-C6-S7-C8 83°; C6-S7-C8-N9 -5°; C12-C13-C14-O15 -9°; C13-C14-O15-H34 -74°, 1.35
4: C1-C2-C4-C5 -88°; C5-C6-S7-C8 74°; C6-S7-C8-N9 5°; C12-C13-C14-O15 0°; C13-C14-O15-H34 -179°, 1.41
5: C1-C2-C4-C5 -170°; C5-C6-S7-C8 -74°; C6-S7-C8-N9 14°; C12-C13-C14-O15 -104°; C13-C14-O15-H34 -65°, 1.46